## Geometry, calculated (isolated molecules, Å, at the energy minimum)

30
C10H16O3S
H -0.75 -1.10 -1.47
H 2.11 0.65 -2.99
C -0.52 -0.97 0.65
C -1.67 -1.93 0.69
S 1.83 1.26 -0.18
H -2.44 -3.85 1.12
C 0.82 2.70 -0.30
C -1.58 -3.20 1.11
H 0.69 -0.29 3.16
C -0.40 -0.25 3.12
H -1.07 0.50 -0.82
H -0.95 0.47 -3.14
H 0.40 -1.49 0.93
O -1.40 1.11 1.44
H 1.69 -0.82 -1.05
O 1.80 0.79 1.18
O 3.10 1.54 -0.79
C 1.01 0.02 -1.20
H -2.62 -1.54 0.36
H -0.15 2.50 0.15
C -0.39 -0.36 -0.75
C 0.07 0.63 -3.45
H -0.64 -3.61 1.45
H -0.79 -1.23 3.40
H 0.74 2.99 -1.34
C 1.11 0.46 -2.64
C -0.81 0.09 1.72
H 0.23 0.95 -4.48
H -0.76 0.51 3.81
H 1.35 3.46 0.27

Structure: C=C[C@H](C[C@H](C=C)C(C)=O)S(C)(=O)=O

20
C8H7F3O2
H 2.18 1.25 -0.41
F -0.07 1.40 2.88
C -0.37 -0.74 0.62
H -1.05 -0.41 -2.69
F 1.90 1.16 3.71
H -1.99 -2.82 -0.87
C -2.27 -1.78 -0.66
H -2.82 -1.77 0.28
C 0.60 0.48 -1.68
F 1.60 2.38 1.96
C -0.55 -0.30 -1.73
H -0.73 -1.20 1.53
H 1.82 1.56 -2.67
C 1.22 1.26 2.59
H -2.94 -1.45 -1.45
C -1.04 -0.91 -0.59
C 1.28 0.65 -0.48
O 1.02 1.05 -2.84
C 0.77 0.04 0.65
O 1.47 0.15 1.86

Structure: Cc1cc(O)cc(OC(F)(F)F)c1

21
C10H8FNO
C -0.15 1.96 -2.77
C -0.23 2.96 -1.86
C 0.80 1.41 -0.91
F -0.80 4.14 -2.01
H 1.52 -2.22 -0.20
C -1.27 -2.36 1.70
H -2.28 -0.65 2.53
H -0.69 0.98 1.57
O 0.53 0.94 -2.15
H -1.97 -3.07 2.12
C 0.69 -1.88 0.40
H -0.48 1.81 -3.78
C 0.53 -0.51 0.63
C -1.45 -1.00 1.94
N 0.37 2.61 -0.69
C -0.55 -0.08 1.40
C -0.20 -2.80 0.93
H 1.92 1.11 0.82
H 2.29 -0.02 -0.48
C 1.49 0.50 0.04
H -0.07 -3.85 0.75

Structure: Fc1coc(Cc2ccccc2)n1

18
C4H8N2O4
N 1.45 -0.79 1.26
O 2.15 0.19 1.42
C -2.59 0.89 0.26
H -0.54 1.84 -1.08
H -2.87 1.74 -0.36
C 0.99 -1.10 -0.12
C 0.76 0.14 -0.96
H -3.43 0.20 0.32
H 0.09 -1.71 -0.03
C -0.36 0.99 -0.41
N 2.01 -1.95 -0.82
O 1.12 -1.58 2.13
O -1.51 0.18 -0.30
H -2.35 1.25 1.27
H 0.50 -0.20 -1.96
O 2.99 -2.20 -0.18
H 1.68 0.72 -1.01
H -0.09 1.40 0.57

Structure: COCC[C@@H](N=O)[N+](=O)[O-]

23
C7H11BO4
O 0.36 -1.85 1.71
H -0.19 -1.97 0.93
C -0.16 0.55 -0.28
H 2.93 1.52 0.44
C 1.84 1.54 0.51
C -2.24 -0.31 -1.54
C 1.20 0.17 0.33
H -2.19 -1.21 0.48
B 1.15 -0.74 1.62
O -0.42 2.33 -1.95
C -0.82 -0.49 -1.14
H 1.86 -1.04 3.40
H -0.85 0.87 0.50
C -1.90 -1.38 -0.55
C 0.20 1.82 -1.06
H 1.55 2.01 1.44
O 1.95 -0.42 2.67
O 1.35 2.34 -0.59
H -2.75 0.57 -1.18
H -0.17 -0.95 -1.87
H -2.52 -0.61 -2.54
H -1.94 -2.41 -0.88
H 1.75 -0.37 -0.44

Structure: O=C1OC[C@@H](B(O)O)[C@@H]1C1CC1

21
C9H8N2O2
C 0.26 -0.11 1.65
C -1.36 -1.89 1.33
C 0.15 0.12 0.29
C -1.45 -1.63 -0.03
C -0.68 -0.60 -0.57
O 0.66 1.85 -3.87
H 0.33 -1.12 4.02
C 0.99 1.90 -2.70
H 0.92 0.48 2.28
N 1.88 2.79 -2.19
H -2.11 -2.22 -0.65
N -0.51 -1.40 3.54
H -0.94 -0.30 -2.81
C 0.42 0.97 -1.71
H 2.09 2.81 -1.22
O 0.83 1.09 -0.40
C -0.52 -1.14 2.17
H -1.96 -2.68 1.76
C -0.49 -0.03 -1.87
H -0.78 -2.34 3.78
H 2.28 3.46 -2.82

Structure: NC(=O)c1cc2ccc(N)cc2o1